**Calculated geometry (isolated molecules, Å, at the energy minimum)**

17
C4H7N3OS2
C -1.9691 -0.9910 -0.2183
C 2.7320 0.4481 -0.0292
C 1.2288 0.3574 0.0256
H 3.1811 -0.3117 0.6069
N -1.8867 0.0420 -1.0268
N -2.4727 -0.2238 -2.2224
O 0.8324 0.5378 1.3834
H 0.7523 1.1207 -0.5944
H 0.8836 -0.6207 -0.3219
H 3.0691 1.4260 0.3074
H -1.0488 1.2440 0.8818
C -0.5355 0.5709 1.5694
H 3.0756 0.2938 -1.0507
N -2.9854 -1.3794 -2.3595
S -1.3563 -1.0694 1.4015
S -2.7824 -2.2969 -0.9553
H -0.7178 0.8521 2.6026

Structure: CCOCSc1nnns1

32
C11H20O
O -0.0503 -2.4993 0.1870
H -0.2358 2.4325 -0.4545
C -0.8474 1.8484 0.2415
C -2.2991 2.2840 0.0695
C -0.3371 -1.3081 -1.8543
C -1.1012 -0.0077 -1.5309
H 1.9089 1.6207 -0.2381
H -0.9479 1.5360 2.3760
C 0.6027 -1.5578 -0.6715
H 2.4275 -3.4258 2.2475
C 1.8009 0.6391 -0.6963
H 0.6754 1.9111 1.8029
H -0.8160 0.7885 -2.2221
H 2.7719 0.1438 -0.6535
H -2.4243 3.3320 0.3423
H -2.1782 -0.1335 -1.6191
H -1.3046 -0.2004 0.5962
C 0.7005 -3.0643 1.1587
H -2.9520 1.6906 0.7132
H -0.9974 -2.1652 -1.9672
H -0.5349 3.1880 1.9179
H 1.0324 -0.3331 1.0582
H -2.6390 2.1615 -0.9579
H 1.5529 0.7898 -1.7481
C 1.9899 -2.8610 1.4400
H 1.5623 -1.9805 -0.9790
C 0.7438 -0.1980 0.0162
H 0.1056 -3.7641 1.7288
C -0.6819 0.3710 -0.1016
H 2.6171 -2.1630 0.9093
H 0.2362 -1.2142 -2.7752
C -0.3809 2.1391 1.6638

Structure: C=CO[C@H]1CC[C@H](C(C)C)[C@@H]1C